## Enthalpies of isomers of C15H24F2S3, computed (gas phase, 298.15 K, from a machine-learned potential, ±0.3 kcal/mol)

{"isomer": "FC(F)[C@]1(S)CCC[C@H](CC[C@]23CCSCC[C@H]2C3)S1", "relative_enthalpy_kcal_per_mol": 0.0}
{"isomer": "FC(F)[C@]1(S)CCC[C@H](CC[C@@]23CCSCC[C@@H]2C3)S1", "relative_enthalpy_kcal_per_mol": 2.6}
{"isomer": "FC(F)[C@]1(S)CCC[C@H](CC[C@]23CCSCC[C@@H]2C3)S1", "relative_enthalpy_kcal_per_mol": 11.2}